# Conformers, calculated (isolated molecules, atoms numbered as in the SMILES, hydrogens last, machine-learned potential, ±0.1 kcal/mol)

## CCOc1c[nH]c(/C=N/O)n1

conformer,shape,energy above the lowest (kcal/mol)
1,C1-C2-O3-C4 180°; C2-O3-C4-C5 179°; N6-C7-C8-N9 0°; C8-N9-O10-H20 180°,0.00
2,C1-C2-O3-C4 -77°; C2-O3-C4-C5 174°; N6-C7-C8-N9 0°; C8-N9-O10-H20 -179°,0.30
3,C1-C2-O3-C4 180°; C2-O3-C4-C5 0°; N6-C7-C8-N9 0°; C8-N9-O10-H20 -180°,1.10
4,C1-C2-O3-C4 -80°; C2-O3-C4-C5 -1°; N6-C7-C8-N9 0°; C8-N9-O10-H20 179°,2.39

## CCOc1c[nH]c(/C=N\O)n1

conformer,shape,energy above the lowest (kcal/mol)
1,C1-C2-O3-C4 180°; C2-O3-C4-C5 -180°; N6-C7-C8-N9 0°; C8-N9-O10-H20 -180°; hydrogen bond N6-H···O10 2.07 Å,0.00
2,C1-C2-O3-C4 79°; C2-O3-C4-C5 -177°; N6-C7-C8-N9 -1°; C8-N9-O10-H20 -180°; hydrogen bond N6-H···O10 2.07 Å,0.32
3,C1-C2-O3-C4 180°; C2-O3-C4-C5 0°; N6-C7-C8-N9 0°; C8-N9-O10-H20 180°; hydrogen bond N6-H···O10 2.07 Å,1.37
4,C1-C2-O3-C4 -80°; C2-O3-C4-C5 -2°; N6-C7-C8-N9 0°; C8-N9-O10-H20 -180°; hydrogen bond N6-H···O10 2.07 Å,2.63
5,C1-C2-O3-C4 180°; C2-O3-C4-C5 -179°; N6-C7-C8-N9 -180°; C8-N9-O10-H20 0°; hydrogen bond O10-H···N11 1.80 Å,3.32

## NN[C@H]1CCCC[C@H]1S(N)(=O)=O

conformer,shape,energy above the lowest (kcal/mol)
1,H13-N1-N2-C3 103°; N1-N2-C3-C4 154°; C7-C8-S9-N10 171°; C8-S9-N10-H26 73°; N2 on C3 axial; S9 on C8 equatorial; hydrogen bond N1-H···O11 2.16 Å,0.00
2,H13-N1-N2-C3 88°; N1-N2-C3-C4 73°; C7-C8-S9-N10 -63°; C8-S9-N10-H26 -117°; N2 on C3 axial; S9 on C8 equatorial; hydrogen bond N2-H···O12 2.21 Å,1.15
3,H13-N1-N2-C3 -112°; N1-N2-C3-C4 151°; C7-C8-S9-N10 172°; C8-S9-N10-H26 148°; N2 on C3 axial; S9 on C8 equatorial,2.24
4,H13-N1-N2-C3 -64°; N1-N2-C3-C4 161°; C7-C8-S9-N10 51°; C8-S9-N10-H26 -150°; N2 on C3 axial; S9 on C8 equatorial,2.54

## NN[C@H]1CCCC[C@@H]1S(N)(=O)=O

conformer,shape,energy above the lowest (kcal/mol)
1,H13-N1-N2-C3 -97°; N1-N2-C3-C4 -74°; C7-C8-S9-N10 -66°; C8-S9-N10-H26 -124°; N2 on C3 equatorial; S9 on C8 equatorial,0.00
2,H13-N1-N2-C3 145°; N1-N2-C3-C4 -71°; C7-C8-S9-N10 159°; C8-S9-N10-H26 -106°; N2 on C3 equatorial; S9 on C8 equatorial,1.52
3,H13-N1-N2-C3 160°; N1-N2-C3-C4 168°; C7-C8-S9-N10 62°; C8-S9-N10-H26 112°; N2 on C3 axial; S9 on C8 axial,2.96
4,H13-N1-N2-C3 90°; N1-N2-C3-C4 148°; C7-C8-S9-N10 50°; C8-S9-N10-H26 -107°; N2 on C3 equatorial; S9 on C8 equatorial; hydrogen bond N1-H···O11 2.15 Å,3.22
5,H13-N1-N2-C3 88°; N1-N2-C3-C4 72°; C7-C8-S9-N10 65°; C8-S9-N10-H26 -119°; hydrogen bond N2-H···O12 2.24 Å,4.57

## O=C(N[C@H]1COC[C@H]2CCCSC[C@H]21)OC(=O)[C@H]1CCSC1

conformer,shape,energy above the lowest (kcal/mol)
1,O1-C2-N3-C4 1°; C2-N3-C4-C5 139°; O1-C2-O15-C16 84°; C2-O15-C16-O17 8°; O15-C16-C18-C19 118°; N3 on C4 axial; C9 on C8 axial; C13 on C14 equatorial,0.00
2,O1-C2-N3-C4 -5°; C2-N3-C4-C5 156°; O1-C2-O15-C16 173°; C2-O15-C16-O17 -1°; O15-C16-C18-C19 -173°; N3 on C4 equatorial; C9 on C8 equatorial; C13 on C14 axial; hydrogen bond N3-H···O17 1.86 Å,0.33
3,O1-C2-N3-C4 -8°; C2-N3-C4-C5 154°; O1-C2-O15-C16 165°; C2-O15-C16-O17 5°; O15-C16-C18-C19 70°; N3 on C4 equatorial; C9 on C8 equatorial; C13 on C14 axial; hydrogen bond N3-H···O17 1.86 Å,0.85
4,O1-C2-N3-C4 8°; C2-N3-C4-C5 132°; O1-C2-O15-C16 18°; C2-O15-C16-O17 -152°; O15-C16-C18-C19 52°; N3 on C4 axial; C9 on C8 axial; C13 on C14 equatorial,1.84
5,O1-C2-N3-C4 -7°; C2-N3-C4-C5 72°; O1-C2-O15-C16 61°; C2-O15-C16-O17 21°; O15-C16-C18-C19 66°; N3 on C4 equatorial; C9 on C8 equatorial; C13 on C14 axial,3.46

## O=C(N[C@H]1COC[C@H]2CCCSC[C@@H]21)OC(=O)[C@H]1CCSC1

conformer,shape,energy above the lowest (kcal/mol)
1,O1-C2-N3-C4 0°; C2-N3-C4-C5 -69°; O1-C2-O15-C16 -180°; C2-O15-C16-O17 -2°; O15-C16-C18-C19 172°; N3 on C4 equatorial; C9 on C8 equatorial; C13 on C14 equatorial; hydrogen bond N3-H···O17 1.85 Å,0.00
2,O1-C2-N3-C4 -4°; C2-N3-C4-C5 131°; O1-C2-O15-C16 80°; C2-O15-C16-O17 14°; O15-C16-C18-C19 82°; N3 on C4 equatorial; C9 on C8 equatorial; C13 on C14 equatorial,0.66
3,O1-C2-N3-C4 -5°; C2-N3-C4-C5 129°; O1-C2-O15-C16 79°; C2-O15-C16-O17 13°; O15-C16-C18-C19 78°; N3 on C4 equatorial; C9 on C8 equatorial; C13 on C14 equatorial,0.71
4,O1-C2-N3-C4 -3°; C2-N3-C4-C5 -65°; O1-C2-O15-C16 -22°; C2-O15-C16-O17 151°; O15-C16-C18-C19 -170°; N3 on C4 equatorial; C9 on C8 equatorial; C13 on C14 equatorial,1.84
5,O1-C2-N3-C4 -1°; C2-N3-C4-C5 -67°; O1-C2-O15-C16 -179°; C2-O15-C16-O17 0°; O15-C16-C18-C19 174°; N3 on C4 equatorial; C9 on C8 equatorial; C13 on C14 equatorial; hydrogen bond N3-H···O17 1.85 Å,2.05